Conformers, calculated (isolated molecules, atoms numbered as in the SMILES, hydrogens last, ±0.1 kcal/mol):

**S=C(NCc1ccccc1)NC1CC1**

| conformer | shape | relative energy (kcal/mol) |
| --- | --- | --- |
| 1 | S1-C2-N3-C4 -8°; C2-N3-C4-C5 -101°; N3-C4-C5-C6 59°; S1-C2-N11-C12 -172°; C2-N11-C12-C13 -78° | 0.00 |
| 2 | S1-C2-N3-C4 8°; C2-N3-C4-C5 101°; N3-C4-C5-C6 117°; S1-C2-N11-C12 172°; C2-N11-C12-C13 147° | 0.00 |
| 3 | S1-C2-N3-C4 3°; C2-N3-C4-C5 104°; N3-C4-C5-C6 -60°; S1-C2-N11-C12 -169°; C2-N11-C12-C13 -79° | 0.36 |
| 4 | S1-C2-N3-C4 -4°; C2-N3-C4-C5 178°; N3-C4-C5-C6 99°; S1-C2-N11-C12 -168°; C2-N11-C12-C13 -80° | 0.46 |
| 5 | S1-C2-N3-C4 -3°; C2-N3-C4-C5 -141°; N3-C4-C5-C6 -105°; S1-C2-N11-C12 -170°; C2-N11-C12-C13 -147° | 0.73 |

**S=C(NCl)NBr**

| conformer | shape | relative energy (kcal/mol) |
| --- | --- | --- |
| 1 | S1-C2-N3-Cl4 157°; S1-C2-N5-Br6 7° | 0.00 |
| 2 | S1-C2-N3-Cl4 -141°; S1-C2-N5-Br6 -138° | 0.43 |
| 3 | S1-C2-N3-Cl4 12°; S1-C2-N5-Br6 14° | 4.87 |

**S=C(NCl)NCCl**

| conformer | shape | relative energy (kcal/mol) |
| --- | --- | --- |
| 1 | S1-C2-N3-Cl4 -157°; S1-C2-N5-C6 -1°; C2-N5-C6-Cl7 178° | 0.00 |
| 2 | S1-C2-N3-Cl4 132°; S1-C2-N5-C6 144°; C2-N5-C6-Cl7 -76° | 2.63 |
| 3 | S1-C2-N3-Cl4 -7°; S1-C2-N5-C6 -175°; C2-N5-C6-Cl7 -74° | 2.80 |
| 4 | S1-C2-N3-Cl4 -12°; S1-C2-N5-C6 -5°; C2-N5-C6-Cl7 178° | 5.63 |

**S=C(NCl)Nc1ccc(Cl)cc1**

| conformer | shape | relative energy (kcal/mol) |
| --- | --- | --- |
| 1 | S1-C2-N3-Cl4 -154°; S1-C2-N5-C6 2°; C2-N5-C6-C7 142° | 0.00 |
| 2 | S1-C2-N3-Cl4 136°; S1-C2-N5-C6 158°; C2-N5-C6-C7 -30° | 2.15 |
| 3 | S1-C2-N3-Cl4 -16°; S1-C2-N5-C6 -178°; C2-N5-C6-C7 -134° | 4.47 |
| 4 | S1-C2-N3-Cl4 10°; S1-C2-N5-C6 -2°; C2-N5-C6-C7 135° | 6.31 |